A distorted molecule, calculated forces (eV/Å, ±0.009) and positions (Å). Atoms in the order of the SMILES, hydrogens last

# O=C(O)C[C@H]1C[C@@H]1/C=C/c1ccc(F)cc1

Energy above the relaxed shape: 2.899 eV

Forces:
O1 1.324 -4.139 2.139
C2 -1.576 4.143 -2.441
O3 0.007 0.684 -0.618
C4 1.390 -1.817 -0.822
C5 1.188 -5.390 15.966
C6 0.234 -2.545 -2.020
C7 0.607 0.678 -2.280
C8 -1.313 -2.157 1.322
C9 0.608 3.893 -2.792
C10 -4.474 -1.484 2.099
C11 -4.196 -0.445 1.304
C12 1.756 3.392 -2.522
C13 1.274 -2.322 0.986
F14 -0.228 -0.492 0.365
C15 0.310 0.341 -0.463
C16 5.758 1.038 -1.486
H17 -0.111 -0.322 0.330
H18 0.279 0.276 -0.179
H19 -1.073 1.342 1.035
H20 -0.409 5.952 -12.055
H21 -0.929 -0.023 0.415
H22 -0.052 2.156 -0.125
H23 0.055 -0.294 0.108
H24 0.163 0.870 -0.470
H25 0.432 -1.916 1.364
H26 0.706 -0.305 -0.057
H27 0.043 -0.881 0.597
H28 -1.364 0.278 0.069
H29 -0.407 -0.512 0.227

Positions:
O1 -5.157 -0.528 -0.440
C2 -4.679 -1.571 0.142
O3 -5.461 -2.565 0.591
C4 -3.226 -1.725 0.366
C5 -2.425 -0.469 0.120
C6 -2.280 0.467 1.439
C7 -1.120 -0.345 1.004
C8 0.065 0.353 0.336
C9 1.305 -0.127 0.442
C10 2.524 0.532 -0.275
C11 2.487 1.756 -0.914
C12 3.549 2.283 -1.466
C13 4.740 1.631 -1.413
F14 5.810 2.216 -2.001
C15 4.836 0.382 -0.738
C16 3.617 -0.204 -0.163
H17 -6.323 -2.285 0.241
H18 -3.124 -2.130 1.383
H19 -2.796 -2.583 -0.311
H20 -2.458 -0.101 -0.673
H21 -2.664 0.140 2.370
H22 -2.213 1.470 1.229
H23 -0.865 -1.198 1.603
H24 -0.235 1.147 -0.298
H25 1.527 -0.959 0.995
H26 1.520 2.291 -0.930
H27 3.505 3.255 -2.012
H28 5.861 -0.078 -0.695
H29 3.753 -1.111 0.379